## Bonds broken and formed (computed, isolated molecules, 298.15 K, bond dissociation enthalpies in kJ/mol, machine-learned potential, ±2 kJ/mol)

NCCCCCCF + hydrogen fluoride (F) → FCCCCCF + methylamine (CN)
Broken: C-C in NCCCCCCF 340.8, F-H in hydrogen fluoride (F) 570.3
Formed: C-F in FCCCCCF 472.4, C-H in methylamine (CN) 387.8
ΔH = 911.1 - 860.2 = 50.9 kJ/mol